## Molecules in contact, calculated (gas phase, best geometry found, against the relaxed molecules far apart, ±0.004 eV)

pair                              binding energy (eV)
NC(=O)NF with chloromethane, CCl  0.254
O/N=C/F with furan, c1ccoc1       0.194

13
NC(=O)NF and CCl, binding energy 0.254 eV
N -0.89 -2.19 -0.10
C -0.79 -0.98 0.53
O -0.14 -0.74 1.51
N -1.58 -0.02 -0.18
F -1.41 1.22 0.43
H -1.71 -2.39 -0.63
H -0.47 -2.96 0.40
H -1.18 0.12 -1.10
C 1.66 1.66 -0.03
Cl 1.37 0.79 -1.57
H 2.72 1.89 0.02
H 1.07 2.57 -0.06
H 1.35 1.02 0.78

15
O/N=C/F and c1ccoc1, binding energy 0.194 eV
O -0.58 1.11 -1.21
N -0.06 0.21 -2.15
C 0.04 0.78 -3.27
F 0.51 0.08 -4.29
H -0.59 0.57 -0.41
H -0.22 1.81 -3.51
C -0.41 0.06 2.34
C -0.80 -0.90 1.35
C 0.35 -1.30 0.75
O 1.42 -0.66 1.29
C 0.94 0.16 2.25
H -1.05 0.60 3.02
H -1.79 -1.26 1.13
H 0.57 -1.99 -0.05
H 1.67 0.75 2.78